Tautomeric equilibria, calculated (isolated molecules, 298.15 K, ±0.4 kcal/mol)

tautomer A: tautomer B, ΔH (A to B) (kcal/mol), ΔG (A to B) (kcal/mol)
C=C(O)C=CC(O)S(C)(=O)=O: CC(=O)C=CC(O)S(C)(=O)=O, -9.6, -10.0
C=CC(N)C(O)=NCF: C=CC(N)C(=O)NCF, -14.1, -13.9
C=CC(=N)C(O)NCF: C=CC(N)C(=O)NCF, -17.6, -17.7
C=CC(N)=C(O)NCF: C=CC(N)C(=O)NCF, -15.7, -16.0
CC(O)=NCC=NC=[N+]([O-])O: CC(=O)NCC=NC[N+](=O)[O-], -21.5, -22.8
CC(O)=NCC=NC[N+](=O)[O-]: CC(=O)NCC=NC[N+](=O)[O-], -13.6, -14.9
C=C(O)NCC=NC[N+](=O)[O-]: CC(=O)NCC=NC[N+](=O)[O-], -25.7, -26.6
C=C(O)NCC=NC=[N+]([O-])O: CC(=O)NCC=NC[N+](=O)[O-], -34.6, -35.8
NCN1CC(Br)C=C1O: NCN1CC(Br)CC1=O, -22.4, -23.0
CC(O)=Nc1cn[nH]n1: CC(=O)Nc1cnn[nH]1, -2.9, -3.6
CC(O)=Nc1c[nH]nn1: CC(=O)Nc1cnn[nH]1, -4.6, -5.5
C=C(O)Nc1c[nH]nn1: CC(=O)Nc1cnn[nH]1, -24.5, -24.6
C=C(O)Nc1cnn[nH]1: CC(=O)Nc1cnn[nH]1, -26.9, -27.2
COC(O)=C(C)CC#N: COC(=O)C(C)CC#N, -27.2, -26.6